## Conformers (calculated, isolated molecules, atoms numbered as in the SMILES, hydrogens last, machine-learned potential, ±0.004 eV)

### O=C(O)Cc1ccon1

conformer: shape | ΔE (eV)
1: O1-C2-O3-H10 0°; O1-C2-C4-C5 13°; C2-C4-C5-C6 -51° | 0.000
2: O1-C2-O3-H10 1°; O1-C2-C4-C5 -119°; C2-C4-C5-C6 -60° | 0.040
3: O1-C2-O3-H10 -176°; O1-C2-C4-C5 152°; C2-C4-C5-C6 -140°; hydrogen bond O3-H···N9 1.86 Å | 0.079
4: O1-C2-O3-H10 178°; O1-C2-C4-C5 -20°; C2-C4-C5-C6 48° | 0.219

### CS[C@H]1O[C@H](CN)CCS1

1: C1-S2-C3-O4 50°; O4-C5-C6-N7 -61°; C5-C6-N7-H18 -66°; S2 on C3 axial; C6 on C5 equatorial | 0.000
2: C1-S2-C3-O4 50°; O4-C5-C6-N7 176°; C5-C6-N7-H18 82°; S2 on C3 axial; C6 on C5 equatorial | 0.029
3: C1-S2-C3-O4 168°; O4-C5-C6-N7 60°; C5-C6-N7-H18 -54°; S2 on C3 axial; C6 on C5 equatorial | 0.038
4: C1-S2-C3-O4 50°; O4-C5-C6-N7 73°; C5-C6-N7-H18 80°; S2 on C3 axial; C6 on C5 equatorial | 0.048
5: C1-S2-C3-O4 168°; O4-C5-C6-N7 64°; C5-C6-N7-H18 -178°; S2 on C3 axial; C6 on C5 equatorial | 0.050